## Computed effects of one substituent (isolated molecules, 298.15 K, ±0.02 eV)

### Bond dissociation enthalpy

| substituent | molecule | product | bond dissociation enthalpy (eV) |
| --- | --- | --- | --- |
| dimethylamino | CN(C)COCC(N)=O | [CH2]N(C)C + NC(=O)C[O] | 3.530 |
| methylsulfonyl | CS(=O)(=O)COCC(N)=O | [CH2]S(C)(=O)=O + NC(=O)C[O] | 3.743 |
| cyano | N#CCOCC(N)=O | [CH2]C#N + NC(=O)C[O] | 3.193 |
| formyl | NC(=O)COCC=O | NC(=O)C[O] + [CH2]C=O | 3.290 |
| methyl | CCOCC(N)=O | [CH2]C + NC(=O)C[O] | 3.725 |
| cyclobutyl | NC(=O)COCC1CCC1 | NC(=O)C[O] + [CH2]C1CCC1 | 3.688 |
| hydroxymethyl | NC(=O)COCCO | NC(=O)C[O] + [CH2]CO | 3.762 |
| carbamoyl | NC(=O)COCC(N)=O | [CH2]C(N)=O + NC(=O)C[O] | 3.528 |
| amino | NCOCC(N)=O | [CH2]N + NC(=O)C[O] | 3.628 |
| carboxy | NC(=O)COCC(=O)O | NC(=O)C[O] + [CH2]C(=O)O | 3.424 |
| methoxycarbonyl | COC(=O)COCC(N)=O | [CH2]C(=O)OC + NC(=O)C[O] | 3.445 |
| acetoxy | CC(=O)OCOCC(N)=O | [CH2]OC(C)=O + NC(=O)C[O] | 3.841 |
| ethyl | CCCOCC(N)=O | [CH2]CC + NC(=O)C[O] | 3.734 |
| vinyl | C=CCOCC(N)=O | [CH2]C=C + NC(=O)C[O] | 3.050 |
| chloro | NC(=O)COCCl | NC(=O)C[O] + [CH2]Cl | 3.692 |
| isopropyl | CC(C)COCC(N)=O | [CH2]C(C)C + NC(=O)C[O] | 3.750 |
| ethynyl | C#CCOCC(N)=O | C#C[CH2] + NC(=O)C[O] | 3.109 |
| hydroxy | NC(=O)COCO | NC(=O)C[O] + [CH2]O | 3.848 |
| methylthio | CSCOCC(N)=O | [CH2]SC + NC(=O)C[O] | 3.418 |
| acetamido | CC(=O)NCOCC(N)=O | [CH2]NC(C)=O + NC(=O)C[O] | 3.646 |
| fluoro | NC(=O)COCF | NC(=O)C[O] + [CH2]F | 4.032 |
| phenyl | NC(=O)COCc1ccccc1 | NC(=O)C[O] + [CH2]c1ccccc1 | 3.163 |
| aminomethyl | NCCOCC(N)=O | [CH2]CN + NC(=O)C[O] | 3.801 |
| tert-butyl | CC(C)(C)COCC(N)=O | [CH2]C(C)(C)C + NC(=O)C[O] | 3.775 |
| benzyl | NC(=O)COCCc1ccccc1 | NC(=O)C[O] + [CH2]Cc1ccccc1 | 3.826 |
| H | COCC(N)=O | [CH3] + NC(=O)C[O] | 3.625 |
| trifluoromethyl | NC(=O)COCC(F)(F)F | NC(=O)C[O] + [CH2]C(F)(F)F | 3.659 |
| cyclopropyl | NC(=O)COCC1CC1 | NC(=O)C[O] + [CH2]C1CC1 | 3.608 |
| bromo | NC(=O)COCBr | NC(=O)C[O] + [CH2]Br | 3.723 |
| mercapto | NC(=O)COCS | NC(=O)C[O] + [CH2]S | 3.453 |
| methoxy | COCOCC(N)=O | [CH2]OC + NC(=O)C[O] | 3.831 |
| trimethylsilyl | C[Si](C)(C)COCC(N)=O | [CH2][Si](C)(C)C + NC(=O)C[O] | 3.459 |
| nitro | NC(=O)COC[N+](=O)[O-] | NC(=O)C[O] + [CH2][N+](=O)[O-] | 3.687 |
| acetyl | CC(=O)COCC(N)=O | [CH2]C(C)=O + NC(=O)C[O] | 3.385 |

| substituent | molecule | product | bond dissociation enthalpy (eV) |
| --- | --- | --- | --- |
| benzyl | NC(=O)CCCCCc1ccccc1 | NC(=O)[CH]CCCCc1ccccc1 + [H] | 4.139 |
| aminomethyl | NCCCCCC(N)=O | NCCCC[CH]C(N)=O + [H] | 4.142 |
| carboxy | NC(=O)CCCCC(=O)O | NC(=O)[CH]CCCC(=O)O + [H] | 4.065 |
| dimethylphosphoryl | CP(C)(=O)CCCCC(N)=O | CP(C)(=O)CCC[CH]C(N)=O + [H] | 4.063 |
| hydroxymethyl | NC(=O)CCCCCO | NC(=O)[CH]CCCCO + [H] | 4.085 |
| cyano | N#CCCCCC(N)=O | N#CCCC[CH]C(N)=O + [H] | 4.094 |
| bromo | NC(=O)CCCCBr | NC(=O)[CH]CCCBr + [H] | 4.098 |
| nitro | NC(=O)CCCC[N+](=O)[O-] | NC(=O)[CH]CCC[N+](=O)[O-] + [H] | 4.084 |
| H | CCCCC(N)=O | CCC[CH]C(N)=O + [H] | 4.086 |
| carbamoyl | NC(=O)CCCCC(N)=O | NC(=O)[CH]CCCC(N)=O + [H] | 4.185 |
| cyclopropyl | NC(=O)CCCCC1CC1 | NC(=O)[CH]CCCC1CC1 + [H] | 4.088 |
| phenyl | NC(=O)CCCCc1ccccc1 | NC(=O)[CH]CCCc1ccccc1 + [H] | 4.093 |
| amino | NCCCCC(N)=O | NCCC[CH]C(N)=O + [H] | 4.030 |
| formyl | NC(=O)CCCCC=O | NC(=O)[CH]CCCC=O + [H] | 4.078 |
| hydroxy | NC(=O)CCCCO | NC(=O)[CH]CCCO + [H] | 4.033 |
| methylthio | CSCCCCC(N)=O | CSCCC[CH]C(N)=O + [H] | 4.090 |
| acetyl | CC(=O)CCCCC(N)=O | CC(=O)CCC[CH]C(N)=O + [H] | 4.095 |
| acetamido | CC(=O)NCCCCC(N)=O | CC(=O)NCCC[CH]C(N)=O + [H] | 4.031 |
| isopropyl | CC(C)CCCCC(N)=O | CC(C)CCC[CH]C(N)=O + [H] | 4.087 |
| acetoxy | CC(=O)OCCCCC(N)=O | CC(=O)OCCC[CH]C(N)=O + [H] | 4.204 |
| methoxycarbonyl | COC(=O)CCCCC(N)=O | COC(=O)CCC[CH]C(N)=O + [H] | 4.102 |
| methyl | CCCCCC(N)=O | CCCC[CH]C(N)=O + [H] | 4.088 |
| ethyl | CCCCCCC(N)=O | CCCCC[CH]C(N)=O + [H] | 4.071 |
| methoxy | COCCCCC(N)=O | COCCC[CH]C(N)=O + [H] | 4.078 |
| trifluoromethyl | NC(=O)CCCCC(F)(F)F | NC(=O)[CH]CCCC(F)(F)F + [H] | 4.086 |
| phosphonooxy | NC(=O)CCCCOP(=O)(O)O | NC(=O)[CH]CCCOP(=O)(O)O + [H] | 4.091 |
| mercapto | NC(=O)CCCCS | NC(=O)[CH]CCCS + [H] | 4.035 |
| dimethylamino | CN(C)CCCCC(N)=O | CN(C)CCC[CH]C(N)=O + [H] | 4.122 |
| vinyl | C=CCCCCC(N)=O | C=CCCC[CH]C(N)=O + [H] | 4.087 |
| ethynyl | C#CCCCCC(N)=O | C#CCCC[CH]C(N)=O + [H] | 4.090 |
| azidocarbonyl | [N-]=[N+]=NC(=O)CCCCC(N)=O | [N-]=[N+]=NC(=O)CCC[CH]C(N)=O + [H] | 4.156 |
| chloro | NC(=O)CCCCCl | NC(=O)[CH]CCCCl + [H] | 4.107 |
| methylsulfonyl | CS(=O)(=O)CCCCC(N)=O | CS(=O)(=O)CCC[CH]C(N)=O + [H] | 4.070 |
| tert-butyl | CC(C)(C)CCCCC(N)=O | CC(C)(C)CCC[CH]C(N)=O + [H] | 4.095 |
| fluoro | NC(=O)CCCCF | NC(=O)[CH]CCCF + [H] | 4.099 |
| sulfooxy | NC(=O)CCCCOS(=O)(=O)O | NC(=O)[CH]CCCOS(=O)(=O)O + [H] | 4.115 |

### Proton affinity

| substituent | molecule | product | proton affinity (eV) |
| --- | --- | --- | --- |
| H | C=C(C)CNC(=O)CN | C=C(C)CNC(=O)C[NH3+] | 9.601 |
| 2-thienyl | C=C(C)CNC(=O)C(N)c1cccs1 | C=C(C)CNC(=O)C([NH3+])c1cccs1 | 9.769 |
| dimethylphosphino | C=C(C)CNC(=O)C(N)P(C)C | C=C(C)CNC(=O)C([NH3+])P(C)C | 9.751 |
| isopropyl | C=C(C)CNC(=O)C(N)C(C)C | C=C(C)CNC(=O)C([NH3+])C(C)C | 9.767 |
| fluoro | C=C(C)CNC(=O)C(N)F | C=C(C)CNC(=O)C([NH3+])F | 9.113 |
| phenoxy | C=C(C)CNC(=O)C(N)Oc1ccccc1 | C=C(C)CNC(=O)C([NH3+])Oc1ccccc1 | 9.607 |
| tert-butyl | C=C(C)CNC(=O)C(N)C(C)(C)C | C=C(C)CNC(=O)C([NH3+])C(C)(C)C | 9.859 |